**Heats of reaction (calculated, gas phase, 298.15 K, ±4 kJ/mol)**

reaction: ΔH (kJ/mol)
COC(=O)c1cc([N+](=O)[O-])oc1C(=O)OC + chlorine, ClCl -> COC(=O)c1oc([N+](=O)[O-])cc1C(=O)OCCl + hydrogen chloride, Cl: -117
COC(=O)c1cc([N+](=O)[O-])oc1C(=O)OC + chlorine, ClCl -> COC(=O)c1oc([N+](=O)[O-])c(Cl)c1C(=O)OC + hydrogen chloride, Cl: -93
COC(=O)c1cc([N+](=O)[O-])oc1C(=O)OC + methane, C -> COC(=O)c1cc([N+](=O)[O-])oc1C + methyl formate, COC=O: -13
COC(=O)c1cc([N+](=O)[O-])oc1C(=O)OC + nitric acid, O[N+](=O)[O-] -> COC(=O)c1oc([N+](=O)[O-])c([N+](=O)[O-])c1C(=O)OC + water, O: -63
COC(=O)c1cc([N+](=O)[O-])oc1C(=O)OC + chlorine, ClCl -> COC(=O)c1cc([N+](=O)[O-])oc1C(=O)OCCl + hydrogen chloride, Cl: -116
COC(=O)c1cc([N+](=O)[O-])oc1C(=O)OC + 3 hydrogen, [H][H] -> COC(=O)c1cc(N)oc1C(=O)OC + 2 water, O: -499
COC(=O)c1cc([N+](=O)[O-])oc1C(=O)OC + methane, C -> COC(=O)c1oc([N+](=O)[O-])cc1C + methyl formate, COC=O: 6
COC(=O)c1cc([N+](=O)[O-])oc1C(=O)OC + water, O -> methanol, CO + COC(=O)c1oc([N+](=O)[O-])cc1C(=O)O: 4
FC(F)(F)Oc1ccc2nnncc2c1 + nitric acid, O[N+](=O)[O-] -> O=[N+]([O-])c1c(OC(F)(F)F)ccc2nnncc12 + water, O: -76
FC(F)(F)Oc1ccc2nnncc2c1 + chlorine, ClCl -> FC(F)(F)Oc1cc(Cl)c2nnncc2c1 + hydrogen chloride, Cl: -107
FC(F)(F)Oc1ccc2nnncc2c1 + chlorine, ClCl -> FC(F)(F)Oc1ccc2nnncc2c1Cl + hydrogen chloride, Cl: -106
FC(F)(F)Oc1ccc2nnncc2c1 + nitric acid, O[N+](=O)[O-] -> O=[N+]([O-])c1nnnc2ccc(OC(F)(F)F)cc12 + water, O: -93
COc1cc2c[nH]cc2nn1 + chlorine, ClCl -> COc1nnc2c[nH]cc2c1Cl + hydrogen chloride, Cl: -120
COc1cc2c[nH]cc2nn1 + chlorine, ClCl -> ClCOc1cc2c[nH]cc2nn1 + hydrogen chloride, Cl: -126
COc1cc2c[nH]cc2nn1 + nitric acid, O[N+](=O)[O-] -> COc1cc2c([N+](=O)[O-])[nH]cc2nn1 + water, O: -137
COc1cc2c[nH]cc2nn1 + nitric acid, O[N+](=O)[O-] -> COc1nnc2c[nH]cc2c1[N+](=O)[O-] + water, O: -106
COc1cc2c[nH]cc2nn1 + chlorine, ClCl -> COc1cc2c(Cl)[nH]cc2nn1 + hydrogen chloride, Cl: -110
NCNC(C=Cc1ccc2cnnnc2c1)c1cn[nH]c1F + hydrogen, [H][H] -> NCNC(CCc1ccc2cnnnc2c1)c1cn[nH]c1F: -116
NCNC(C=Cc1ccc2cnnnc2c1)c1cn[nH]c1F + nitric acid, O[N+](=O)[O-] -> NCNC(C=Cc1ccc2cnnnc2c1)c1c([N+](=O)[O-])n[nH]c1F + water, O: -105
NCNC(C=Cc1ccc2cnnnc2c1)c1cn[nH]c1F + nitric acid, O[N+](=O)[O-] -> NCNC(C=Cc1ccc2cnnnc2c1[N+](=O)[O-])c1cn[nH]c1F + water, O: -89
NCNC(C=Cc1ccc2cnnnc2c1)c1cn[nH]c1F + methane, C -> C=CC(NCN)c1cn[nH]c1F + Cc1ccc2cnnnc2c1: 29
NCNC(C=Cc1ccc2cnnnc2c1)c1cn[nH]c1F + hydrogen bromide, Br -> NCNC(CC(Br)c1ccc2cnnnc2c1)c1cn[nH]c1F: -61
NCNC(C=Cc1ccc2cnnnc2c1)c1cn[nH]c1F + chlorine, ClCl -> NCNC(Cl)(C=Cc1ccc2cnnnc2c1)c1cn[nH]c1F + hydrogen chloride, Cl: -137
NCNC(C=Cc1ccc2cnnnc2c1)c1cn[nH]c1F + hydrogen chloride, Cl -> NCNC(CC(Cl)c1ccc2cnnnc2c1)c1cn[nH]c1F: -56
NCNC(C=Cc1ccc2cnnnc2c1)c1cn[nH]c1F + water, O -> NCNC(CC(O)c1ccc2cnnnc2c1)c1cn[nH]c1F: -49
CC(=O)N1CCC(C#N)CC1=O + water, O -> CC(=O)N1CCC(C(N)=O)CC1=O: -79
CC(=O)N1CCC(C#N)CC1=O + chlorine, ClCl -> N#CC1CCN(C(=O)CCl)C(=O)C1 + hydrogen chloride, Cl: -99
CC(=O)N1CCC(C#N)CC1=O + chlorine, ClCl -> CC(=O)N1CC(Cl)C(C#N)CC1=O + hydrogen chloride, Cl: -117
CC(=O)N1CCC(C#N)CC1=O + methane, C -> ethane, CC + N#CC1CCN(C=O)C(=O)C1: 27